Geometry (calculated, isolated molecules, Å, at the energy minimum)

47
C15H24N4O4
H -2.751 2.502 -0.127
H 0.226 -5.348 -3.536
H -1.566 6.081 0.759
H -0.965 2.209 1.245
H 0.378 4.713 0.236
H 0.059 4.278 1.923
H 4.354 4.140 0.831
H -1.664 2.674 -1.508
O 4.142 3.419 0.234
C -0.347 4.267 0.914
O -1.459 0.130 0.051
H -1.187 -5.544 1.095
H -1.854 -4.113 1.888
H 2.284 3.470 -0.424
H 0.734 -3.654 -3.470
C 2.454 1.902 0.787
H -2.422 -2.228 0.616
C 1.750 -0.700 1.472
O -0.410 -1.830 0.310
H -0.362 -5.393 -1.029
N -2.114 4.510 -0.542
C -1.895 3.058 -0.518
H -1.910 -2.115 -1.092
C -0.695 2.861 0.419
C 1.186 1.411 0.441
O 0.385 2.234 -0.300
H 3.681 -0.814 2.384
C -0.529 -4.317 -1.178
H 1.478 -1.714 1.718
H -3.082 4.735 -0.724
C -0.463 -0.492 0.338
H 0.447 -3.821 -1.091
H -0.127 -4.181 1.504
C -1.651 -2.486 -0.107
H -0.607 -4.123 -4.510
C -1.128 -4.458 1.154
N -1.454 -3.888 -0.143
C 3.348 1.102 1.486
C -0.132 -4.310 -3.549
C 2.985 -0.194 1.838
H 4.321 1.494 1.735
H -1.928 -4.517 -2.607
C -1.673 4.997 0.763
H -2.353 4.719 1.581
N 2.746 3.237 0.447
N -1.067 -4.001 -2.480
C 0.839 0.094 0.765

Structure: CNCN(C)COC(=O)c1cccc(NO)c1O[C@H]1CCNC1

39
C12H22N4O
C 1.275 -1.844 -3.394
H 0.305 -0.256 4.311
H 1.956 -0.214 3.645
H -1.264 -1.452 2.068
H 0.819 -1.478 3.140
C 2.470 -0.310 -1.182
N 2.395 0.435 1.089
H -2.084 2.987 -0.784
C 0.404 -0.403 0.021
H -3.690 2.270 -0.594
H 4.116 0.458 -0.035
C -2.773 2.249 -1.193
C 0.392 -1.114 -2.407
H 0.659 -2.216 -4.210
H -0.088 2.003 3.590
O -0.164 -0.001 -3.091
H 2.019 -1.173 -3.819
C 0.906 -0.429 3.419
C 0.521 1.820 2.706
H -2.771 0.162 0.661
N -2.120 0.945 -1.207
H -2.717 0.272 -1.673
H -0.750 0.462 -2.463
H -2.358 -2.095 0.825
H -1.402 1.271 0.705
N -0.991 -0.713 0.078
C 1.114 -0.625 -1.167
H -3.017 2.541 -2.211
N 0.395 0.411 2.337
H 1.557 2.103 2.917
H 0.152 2.446 1.894
H 3.063 -0.458 -2.072
C -1.851 0.450 0.139
C -1.338 -1.767 1.023
H -0.406 -1.783 -2.076
H -0.675 -2.615 0.861
H 1.780 -2.686 -2.922
C 3.063 0.208 -0.043
C 1.098 0.141 1.116

Structure: CNCN(C)c1c([C@H](C)O)ccnc1N(C)C

42
C13H21N3O2S3
C -4.695 -1.011 0.110
H -0.986 -1.138 0.459
H -4.754 -0.285 -0.699
H 5.140 1.192 0.819
C -1.921 -1.123 -0.106
H 1.937 2.729 3.270
H 2.940 3.699 1.110
C 1.249 2.155 2.648
C 1.464 0.732 -0.906
C -3.755 -2.732 -1.487
H -0.566 -1.058 -2.749
H 0.995 1.680 -1.106
H 4.575 2.588 1.730
H -3.887 -3.740 -1.880
N -0.341 -0.260 -2.167
C 3.211 -0.631 0.038
S -1.686 0.191 -1.330
H 0.288 2.119 3.155
C 2.622 0.638 -0.116
H 2.058 3.344 -0.367
N 1.089 2.820 1.368
C -4.795 -2.432 -0.420
N 3.153 1.764 0.473
S -2.050 -2.746 -0.873
H -4.705 -3.143 0.401
H 0.368 2.367 0.821
O -2.769 0.142 -2.260
S -3.200 -0.699 1.082
H -5.500 -0.806 0.815
C 2.311 2.957 0.620
H -3.827 -2.025 -2.311
C 2.642 -1.749 -0.557
C 0.885 -0.404 -1.445
H -5.782 -2.559 -0.871
C 4.287 1.609 1.356
H 0.992 -2.542 -1.703
H 3.116 -2.712 -0.424
C 1.461 -1.663 -1.284
H 4.111 -0.749 0.620
H 4.071 0.962 2.213
O -1.381 1.388 -0.617
H 1.636 1.132 2.568

Structure: CNCN(C)c1cccc(NS(=O)(=O)C2SCCCS2)c1